Electron affinities of radicals (calculated, gas phase, 298.15 K, ±0.019 eV)

{"radical": "[NH]C(CS)CC=O", "anion": "[NH-]C(CS)CC=O", "electron_affinity_ev": 1.542}
{"radical": "NC([CH]C=O)CS", "anion": "NC([CH-]C=O)CS", "electron_affinity_ev": 2.301}
{"radical": "NC(C[S])CC=O", "anion": "NC(C[S-])CC=O", "electron_affinity_ev": 2.486}